Relaxed molecules: calculated positions (Å); atoms in no particular order

C1: at (2.534, 0.580, 0.145)
C2: at (1.278, 1.325, 0.237)
O3: at (-2.359, -1.883, -1.664)
H4: at (4.464, -0.596, -0.025)
C5: at (-2.021, -0.535, 0.371)
H6: at (-2.938, -0.774, 0.886)
H7: at (-3.175, -2.136, -1.225)
H8: at (1.297, 2.136, -0.495)
C9: at (3.561, -0.044, 0.053)
H10: at (-1.066, 0.837, 1.830)
C11: at (0.060, 0.471, 0.039)
C12: at (-1.004, 0.334, 0.876)
S13: at (-0.150, -0.471, -1.398)
C14: at (-1.686, -1.032, -0.850)
H15: at (1.202, 1.789, 1.220)

Bonds of each atom but hydrogen, with their lengths:
C1: C2 1.463, C9 1.205
C2: C1 1.463, H8 1.093, C11 1.501, H15 1.090
O3: H7 0.961, C14 1.356
C5: H6 1.079, C12 1.430, C14 1.360
C9: C1 1.205, H4 1.061
C11: C2 1.501, C12 1.361, S13 1.731
C12: C5 1.430, H10 1.080, C11 1.361
S13: C11 1.731, C14 1.725
C14: O3 1.356, C5 1.360, S13 1.725

Triple bond: C1#C9
Aromatic bonds: C5:C12, C5:C14, C11:C12, C11:S13, S13:C14

SMILES: C#CCc1ccc(O)s1

Atoms in the order of the SMILES: C9, C1, C2, C11, C12, C5, C14, O3, S13

---

H1: at (2.182, 1.503, -0.823)
H2: at (0.479, -1.884, -1.201)
H3: at (1.551, 0.082, -1.647)
H4: at (-1.527, 1.615, -0.171)
N5: at (-1.015, -2.905, -0.249)
H6: at (-1.105, -0.531, 1.030)
C7: at (1.717, 0.529, -0.666)
C8: at (-0.585, 1.498, -0.708)
C9: at (0.413, 0.685, 0.115)
H10: at (1.428, 0.887, 2.024)
H11: at (2.426, -0.098, -0.123)
C12: at (-0.171, -0.687, 0.481)
H13: at (-0.186, 2.494, -0.908)
H14: at (-0.210, 1.550, 2.006)
H15: at (1.104, 2.422, 1.211)
H16: at (0.514, -1.196, 1.163)
C17: at (-0.442, -1.616, -0.692)
N18: at (-2.158, -2.811, 0.202)
H19: at (-1.110, -1.155, -1.422)
H20: at (-0.796, 1.033, -1.670)
C21: at (0.700, 1.429, 1.417)
N22: at (-3.209, -2.844, 0.631)

Bonds of each atom but hydrogen, with their lengths:
N5: C17 1.479, N18 1.232
C7: H1 1.091, H3 1.091, C9 1.528, H11 1.091
C8: H4 1.091, C9 1.528, H13 1.091, H20 1.089
C9: C7 1.528, C8 1.528, C12 1.535, C21 1.527
C12: H6 1.095, C9 1.535, H16 1.092, C17 1.521
C17: H2 1.086, N5 1.479, C12 1.521, H19 1.092
N18: N5 1.232, N22 1.136
C21: C9 1.527, H10 1.092, H14 1.091, H15 1.092
N22: N18 1.136

Double bonds: N5=N18, N18=N22

SMILES: CC(C)(C)CCN=[N+]=[N-]

Atoms in the order of the SMILES: C8, C9, C21, C7, C12, C17, N5, N18, N22